Calculated conformers (isolated molecules, atoms numbered as in the SMILES, hydrogens last, machine-learned potential, ±0.4 kJ/mol):

CC(=O)C/C=C/C=N\O:

conformer,shape,ΔE (kJ/mol)
1,C1-C2-C4-C5 167°; C2-C4-C5-C6 -128°; C5-C6-C7-N8 -179°; C7-N8-O9-H18 180°,0.0
2,C1-C2-C4-C5 92°; C2-C4-C5-C6 -116°; C5-C6-C7-N8 179°; C7-N8-O9-H18 180°,0.7
3,C1-C2-C4-C5 -47°; C2-C4-C5-C6 -112°; C5-C6-C7-N8 -180°; C7-N8-O9-H18 180°,3.6
4,C1-C2-C4-C5 79°; C2-C4-C5-C6 13°; C5-C6-C7-N8 178°; C7-N8-O9-H18 179°,5.6

CC(=O)C/C=C\C=N\O:

conformer,shape,ΔE (kJ/mol)
1,C1-C2-C4-C5 -85°; C2-C4-C5-C6 110°; C5-C6-C7-N8 -180°; C7-N8-O9-H18 179°,0.0
2,C1-C2-C4-C5 171°; C2-C4-C5-C6 -145°; C5-C6-C7-N8 -179°; C7-N8-O9-H18 -180°,0.6
3,C1-C2-C4-C5 -74°; C2-C4-C5-C6 -79°; C5-C6-C7-N8 -178°; C7-N8-O9-H18 179°,1.5
4,C1-C2-C4-C5 -166°; C2-C4-C5-C6 -92°; C5-C6-C7-N8 180°; C7-N8-O9-H18 179°,4.3
5,C1-C2-C4-C5 86°; C2-C4-C5-C6 -109°; C5-C6-C7-N8 24°; C7-N8-O9-H18 -178°,7.1

CC(=O)Nc1nc2ccccc2[nH]1:

conformer,shape,ΔE (kJ/mol)
1,C1-C2-N4-C5 179°; C2-N4-C5-N6 180°; hydrogen bond N13-H···O3 2.03 Å,0.0
2,C1-C2-N4-C5 -1°; C2-N4-C5-N6 0°,30.3

C=C[C@H](OC(=O)Cc1cccs1)C(C)(C)C:

conformer,shape,ΔE (kJ/mol)
1,C1-C2-C3-O4 -128°; C2-C3-O4-C5 124°; C3-O4-C5-O6 -4°; O4-C5-C7-C8 -73°; C5-C7-C8-C9 -84°,0.0
2,C1-C2-C3-O4 4°; C2-C3-O4-C5 123°; C3-O4-C5-O6 -4°; O4-C5-C7-C8 -74°; C5-C7-C8-C9 -86°,0.9
3,C1-C2-C3-O4 4°; C2-C3-O4-C5 118°; C3-O4-C5-O6 -5°; O4-C5-C7-C8 -74°; C5-C7-C8-C9 -79°,0.9
4,C1-C2-C3-O4 -119°; C2-C3-O4-C5 84°; C3-O4-C5-O6 6°; O4-C5-C7-C8 76°; C5-C7-C8-C9 -104°,4.2